Bond dissociation enthalpies of CC(=O)Nc1ncccc1-c1ccc(N)cc1, computed (gas phase, 298.15 K, ±0.6 kcal/mol):

bond	radicals formed	bond dissociation enthalpy (kcal/mol)
C-N	acetyl radical (C[C]=O) + [NH]c1ncccc1-c1ccc(N)cc1	83.1
C-C	methyl radical ([CH3]) + Nc1ccc(-c2cccnc2N[C]=O)cc1	87.8
N-H	CC(=O)Nc1ncccc1-c1ccc([NH])cc1 + hydrogen atom ([H])	90.4
N-H	CC(=O)[N]c1ncccc1-c1ccc(N)cc1 + hydrogen atom ([H])	96.9
C-H	[CH2]C(=O)Nc1ncccc1-c1ccc(N)cc1 + hydrogen atom ([H])	97.3
C-N	CC(=O)Nc1ncccc1-c1cc[c]cc1 + amino radical ([NH2])	104.5
C-N	CC([NH])=O + Nc1ccc(-c2[c]nccc2)cc1	105.8
C-H	CC(=O)Nc1n[c]ccc1-c1ccc(N)cc1 + hydrogen atom ([H])	107.1
C-H	CC(=O)Nc1ncc[c]c1-c1ccc(N)cc1 + hydrogen atom ([H])	111.9
C-H	CC(=O)Nc1ncccc1-c1[c]cc(N)cc1 + hydrogen atom ([H])	111.9
C-H	CC(=O)Nc1ncccc1-c1c[c]c(N)cc1 + hydrogen atom ([H])	113.4
C-H	CC(=O)Nc1nc[c]cc1-c1ccc(N)cc1 + hydrogen atom ([H])	114.2
C-C	CC(=O)Nc1[c]cccn1 + Nc1cc[c]cc1	116.5